Distorted molecules, calculated positions (Å) and forces (eV/Å, ±0.009). Atoms in the order of the SMILES, hydrogens last

# CC(=O)O[C@@H]1O[C@@H]1B(O)O

Energy above the relaxed shape: 0.321 eV

atom x y z Fx Fy Fz
C1 -0.242 -0.859 -2.729 2.607 0.916 -2.287
C2 0.795 -0.703 -1.671 2.580 -0.408 0.278
O3 1.962 -1.105 -1.705 -2.531 0.735 -0.016
O4 0.302 -0.002 -0.607 -0.207 -0.142 -0.498
C5 1.196 0.186 0.446 0.237 1.030 -0.265
O6 1.086 -0.706 1.453 -0.029 -0.605 1.067
C7 0.614 0.687 1.718 1.255 -0.416 -0.783
B8 -0.923 0.784 1.837 -0.712 1.044 1.029
O9 -1.738 -0.282 1.759 0.385 -0.842 -0.431
O10 -1.458 1.991 2.186 1.384 -0.015 -0.392
H11 0.261 -1.316 -3.659 -0.972 0.730 1.537
H12 -0.994 -1.453 -2.366 -1.862 -1.589 0.732
H13 -0.674 0.120 -2.957 0.150 -0.190 -0.052
H14 2.194 0.454 0.106 -0.195 -0.090 0.125
H15 1.318 1.247 2.346 -0.487 -0.215 -0.200
H16 -1.185 -1.054 1.563 -0.378 0.077 0.039
H17 -2.395 1.960 2.195 -1.222 -0.021 0.117

# CCC[C@@](N)(C#N)OC

Energy above the relaxed shape: 1.302 eV

atom x y z Fx Fy Fz
C1 3.016 -0.297 -0.429 1.684 -2.010 -0.320
C2 1.596 -0.051 -0.638 -3.218 2.136 -1.024
C3 0.637 -0.643 0.465 1.090 -2.048 -3.843
C4 -0.806 -0.311 0.253 -1.590 0.920 0.769
N5 -1.363 -0.694 -0.999 6.478 0.601 -1.901
C6 -1.612 -1.109 1.247 6.214 6.150 -7.942
N7 -2.163 -1.617 2.024 -5.920 -5.518 8.127
O8 -0.927 1.115 0.534 0.661 -1.272 0.436
C9 -2.248 1.618 0.563 -0.191 -2.886 -0.069
H10 3.395 0.050 0.513 -0.015 0.093 0.620
H11 3.654 0.148 -1.184 -0.113 0.204 -0.255
H12 3.207 -1.400 -0.509 0.043 0.797 0.301
H13 1.278 -0.350 -1.710 0.418 0.026 1.762
H14 1.394 1.060 -0.635 0.285 -0.908 0.010
H15 0.979 -0.422 1.419 0.395 0.652 1.704
H16 0.708 -1.748 0.307 -0.067 0.619 0.474
H17 -2.292 -0.659 -1.047 -4.280 0.366 -0.366
H18 -0.841 -0.211 -1.808 -1.558 -1.059 1.776
H19 -2.879 1.027 1.308 0.571 0.936 -0.970
H20 -2.119 2.605 0.825 -0.173 2.129 0.734
H21 -2.616 1.547 -0.454 -0.716 0.076 -0.025

# OC[C@@H](S)CCc1ccccc1

Energy above the relaxed shape: 5.142 eV

atom x y z Fx Fy Fz
O1 2.293 -0.364 -3.061 5.311 2.025 0.222
C2 1.004 -0.126 -2.865 -1.309 -5.179 4.770
C3 0.790 0.374 -1.364 -4.591 4.156 -6.237
S4 1.725 2.031 -1.301 -0.816 -0.436 -0.012
C5 -0.878 0.596 -1.431 2.530 -1.891 6.064
C6 -1.355 1.168 0.005 11.660 -0.903 0.701
C7 -0.887 0.229 1.142 -1.330 -2.355 -1.429
C8 0.166 0.373 1.940 3.938 4.231 0.512
C9 0.590 -0.431 3.005 0.136 -2.551 -0.954
C10 -0.004 -1.693 3.032 -1.050 2.170 1.637
C11 -1.227 -1.852 2.260 5.521 -4.493 6.171
C12 -1.469 -1.054 1.339 -7.026 5.544 -7.873
H13 2.800 0.501 -2.719 -1.444 -2.635 -1.143
H14 0.629 0.382 -3.653 -1.980 2.373 -1.880
H15 0.491 -1.237 -2.874 0.825 2.525 -0.113
H16 1.008 -0.307 -0.646 1.246 -1.667 2.081
H17 1.035 2.744 -2.291 0.422 -1.062 0.920
H18 -1.290 -0.445 -1.519 0.090 1.223 -0.405
H19 -1.147 1.322 -2.073 -0.775 1.784 -2.913
H20 -2.254 1.258 0.170 -9.431 1.145 0.772
H21 -0.797 2.134 0.428 -1.208 -1.425 -1.945
H22 0.836 1.245 1.678 -0.822 -0.530 0.697
H23 1.485 -0.316 3.632 -0.524 0.664 -0.561
H24 0.285 -2.248 3.925 -0.410 -0.763 -0.656
H25 -1.639 -2.770 2.421 -1.777 -2.136 0.038
H26 -2.522 -1.221 0.688 2.814 0.184 1.530